**Calculated bond dissociation enthalpies of Nc1nnccc1S (isolated molecules, 298.15 K, ±0.5 kcal/mol)**

bond	radicals formed	bond dissociation enthalpy (kcal/mol)
S-H	Nc1nnccc1[S] + hydrogen atom, [H]	79.0
C-S	Nc1[c]ccnn1 + sulfanyl radical, [SH]	87.0
N-H	[NH]c1nnccc1S + hydrogen atom, [H]	92.8
C-N	amino radical, [NH2] + Sc1[c]nncc1	106.6
C-H	Nc1nn[c]cc1S + hydrogen atom, [H]	109.7
C-H	Nc1nnc[c]c1S + hydrogen atom, [H]	112.1